Calculated proton affinities of NCc1oncc1O (gas phase, 298.15 K, machine-learned potential, ±0.02 eV)

ion formed: atom, proton affinity (eV)
- NCc1o[nH+]cc1O: N, 9.159
- [NH3+]Cc1oncc1O: N, 9.118